Computed positions (Å), relaxed molecules. Atoms in the order of the SMILES, hydrogens last

C[S@](=O)[C@H]1C[C@@H]1c1ccc(Cl)cc1

24
C[S@](=O)[C@H]1C[C@@H]1c1ccc(Cl)cc1
C 3.734 -1.230 -1.183
S 2.141 -1.992 -0.864
O 1.581 -2.362 -2.188
C 1.304 -0.485 -0.379
C 0.840 0.441 -1.456
C -0.162 -0.406 -0.713
C -1.117 0.180 0.257
C -0.807 1.310 1.018
C -1.716 1.838 1.924
C -2.956 1.231 2.073
Cl -4.094 1.884 3.201
C -3.292 0.108 1.331
C -2.369 -0.408 0.429
H 3.601 -0.462 -1.942
H 4.397 -2.013 -1.543
H 4.121 -0.806 -0.257
H 1.629 -0.090 0.575
H 1.043 0.139 -2.474
H 0.863 1.501 -1.252
H -0.536 -1.247 -1.284
H 0.155 1.793 0.908
H -1.472 2.712 2.508
H -4.261 -0.351 1.458
H -2.628 -1.284 -0.152

Bonds of each atom but hydrogen, with their lengths:
C1: S2 1.794, H14 1.088, H15 1.087, H16 1.090
S2: C1 1.794, O3 1.484, C4 1.791
O3: S2 1.484
C4: S2 1.791, C5 1.494, C6 1.506, H17 1.082
C5: C4 1.494, C6 1.508, H18 1.081, H19 1.080
C6: C4 1.506, C5 1.508, C7 1.482, H20 1.083
C7: C6 1.482, C8 1.397, C13 1.394
C8: C7 1.397, C9 1.388, H21 1.082
C9: C8 1.388, C10 1.389, H22 1.079
C10: C9 1.389, Cl11 1.730, C12 1.387
Cl11: C10 1.730
C12: C10 1.387, C13 1.390, H23 1.080
C13: C7 1.394, C12 1.390, H24 1.083

Double bond: S2=O3
Aromatic bonds: C7:C8, C7:C13, C8:C9, C9:C10, C10:C12, C12:C13

Angles: C1–S2–O3 106°, C1–S2–C4 96°, O3–S2–C4 106°, S2–C4–C5 118°, S2–C4–C6 116°, C5–C4–C6 60°, C4–C5–C6 60°, C4–C6–C5 59°, C4–C6–C7 120°, C5–C6–C7 122°, C6–C7–C8 122°, C6–C7–C13 120°, C8–C7–C13 118°, C7–C8–C9 121°, C8–C9–C10 119°, C9–C10–Cl11 119°, C9–C10–C12 121°, Cl11–C10–C12 120°, C10–C12–C13 119°, C7–C13–C12 121°

CO[C@](O)(CC1CC1)SC

24
CO[C@](O)(CC1CC1)SC
C 2.490 1.145 0.462
O 1.418 0.448 -0.157
C 0.147 0.718 0.358
O 0.094 0.560 1.748
C -0.799 -0.240 -0.358
C -0.510 -1.681 -0.026
C -1.594 -2.697 -0.216
C -1.176 -2.316 1.176
S -0.348 2.470 0.142
C 0.030 2.670 -1.607
H 2.383 2.222 0.331
H 3.393 0.799 -0.032
H 2.539 0.922 1.526
H -0.006 -0.384 1.913
H -1.819 0.015 -0.069
H -0.700 -0.077 -1.431
H 0.496 -2.010 -0.243
H -1.316 -3.675 -0.576
H -2.554 -2.340 -0.560
H -1.865 -1.711 1.747
H -0.618 -3.039 1.751
H -0.101 3.727 -1.829
H 1.059 2.386 -1.811
H -0.644 2.093 -2.235

Bonds of each atom but hydrogen, with their lengths:
C1: O2 1.421, H11 1.090, H12 1.086, H13 1.088
O2: C1 1.421, C3 1.398
C3: O2 1.398, O4 1.400, C5 1.525, S9 1.833
O4: C3 1.400, H14 0.964
C5: C3 1.525, C6 1.507, H15 1.090, H16 1.090
C6: C5 1.507, C7 1.498, C8 1.514, H17 1.080
C7: C6 1.498, C8 1.503, H18 1.079, H19 1.080
C8: C6 1.514, C7 1.503, H20 1.080, H21 1.079
S9: C3 1.833, C10 1.801
C10: S9 1.801, H22 1.088, H23 1.087, H24 1.087

Angles: C1–O2–C3 116°, O2–C3–O4 112°, O2–C3–C5 106°, O2–C3–S9 113°, O4–C3–C5 112°, O4–C3–S9 102°, C5–C3–S9 112°, C3–C5–C6 112°, C5–C6–C7 119°, C5–C6–C8 119°, C7–C6–C8 60°, C6–C7–C8 61°, C6–C8–C7 60°, C3–S9–C10 99°

O=C(CCF)B(O)O

14
O=C(CCF)B(O)O
O 0.476 1.610 0.023
C 0.215 0.437 0.249
C 0.024 -0.559 -0.872
C -0.230 0.083 -2.210
F -1.511 0.617 -2.221
B 0.119 -0.006 1.790
O 0.320 0.940 2.732
O -0.156 -1.294 2.100
H -0.785 -1.245 -0.613
H 0.932 -1.169 -0.914
H -0.172 -0.647 -3.015
H 0.467 0.898 -2.395
H 0.497 1.784 2.301
H -0.194 -1.448 3.047

Bonds of each atom but hydrogen, with their lengths:
O1: C2 1.223
C2: O1 1.223, C3 1.512, B6 1.606
C3: C2 1.512, C4 1.506, H9 1.092, H10 1.095
C4: C3 1.506, F5 1.388, H11 1.088, H12 1.088
F5: C4 1.388
B6: C2 1.606, O7 1.350, O8 1.353
O7: B6 1.350, H13 0.964
O8: B6 1.353, H14 0.960

Double bond: O1=C2

Angles: O1–C2–C3 121°, O1–C2–B6 117°, C3–C2–B6 121°, C2–C3–C4 114°, C3–C4–F5 109°, C2–B6–O7 118°, C2–B6–O8 120°, O7–B6–O8 123°

[SiH3]C1=C[C@H]1[SiH3]

13
[SiH3]C1=C[C@H]1[SiH3]
Si -1.544 -1.637 -0.435
C -0.649 -0.048 -0.607
C -0.566 1.228 -0.823
C 0.764 0.604 -0.513
Si 1.578 0.824 1.144
H -2.990 -1.428 -0.632
H -1.294 -2.179 0.913
H -1.034 -2.589 -1.438
H -1.065 2.148 -1.065
H 1.422 0.423 -1.362
H 2.405 -0.351 1.494
H 2.457 2.014 1.161
H 0.520 0.991 2.161

Bonds of each atom but hydrogen, with their lengths:
Si1: C2 1.832, H6 1.474, H7 1.474, H8 1.474
C2: Si1 1.832, C3 1.297, C4 1.559
C3: C2 1.297, C4 1.501, H9 1.074
C4: C2 1.559, C3 1.501, Si5 1.859, H10 1.089
Si5: C4 1.859, H11 1.479, H12 1.480, H13 1.477

Double bond: C2=C3

Angles: Si1–C2–C3 154°, Si1–C2–C4 143°, C3–C2–C4 63°, C2–C3–C4 67°, C2–C4–C3 50°, C2–C4–Si5 120°, C3–C4–Si5 122°

NC(=O)CC(=O)OC(=O)Cc1ccccc1

27
NC(=O)CC(=O)OC(=O)Cc1ccccc1
N 0.529 0.349 -3.291
C 1.542 0.039 -2.458
O 2.397 -0.788 -2.713
C 1.632 0.801 -1.142
C 0.450 1.589 -0.656
O -0.549 1.875 -1.263
O 0.662 2.000 0.619
C -0.448 2.303 1.423
O -0.407 3.273 2.106
C -1.548 1.263 1.421
C -1.035 -0.145 1.258
C -1.312 -0.881 0.108
C -0.782 -2.158 -0.061
C 0.027 -2.710 0.924
C 0.298 -1.987 2.082
C -0.231 -0.713 2.247
H 0.468 -0.158 -4.154
H -0.195 0.985 -3.002
H 2.478 1.489 -1.220
H 1.902 0.083 -0.370
H -2.236 1.517 0.616
H -2.074 1.394 2.365
H -1.930 -0.447 -0.666
H -0.996 -2.713 -0.963
H 0.446 -3.696 0.791
H 0.923 -2.413 2.853
H -0.010 -0.150 3.145

Bonds of each atom but hydrogen, with their lengths:
N1: C2 1.348, H17 1.003, H18 1.006
C2: N1 1.348, O3 1.217, C4 1.523
O3: C2 1.217
C4: C2 1.523, C5 1.501, H19 1.093, H20 1.088
C5: C4 1.501, O6 1.203, O7 1.356
O6: C5 1.203
O7: C5 1.356, C8 1.404
C8: O7 1.404, O9 1.187, C10 1.514
O9: C8 1.187
C10: C8 1.514, C11 1.507, H21 1.089, H22 1.089
C11: C10 1.507, C12 1.393, C16 1.395
C12: C11 1.393, C13 1.393, H23 1.081
C13: C12 1.393, C14 1.389, H24 1.080
C14: C13 1.389, C15 1.392, H25 1.080
C15: C14 1.392, C16 1.389, H26 1.080
C16: C11 1.395, C15 1.389, H27 1.083

Double bonds: C2=O3, C5=O6, C8=O9
Aromatic bonds: C11:C12, C11:C16, C12:C13, C13:C14, C14:C15, C15:C16

Angles: N1–C2–O3 124°, N1–C2–C4 118°, O3–C2–C4 119°, C2–C4–C5 120°, C4–C5–O6 128°, C4–C5–O7 110°, O6–C5–O7 122°, C5–O7–C8 119°, O7–C8–O9 119°, O7–C8–C10 115°, O9–C8–C10 126°, C8–C10–C11 113°, C10–C11–C12 121°, C10–C11–C16 120°, C12–C11–C16 119°, C11–C12–C13 121°, C12–C13–C14 120°, C13–C14–C15 120°, C14–C15–C16 120°, C11–C16–C15 121°

COC(=O)[C@H]1CC[C@H](B(O)O)C1=O

24
COC(=O)[C@H]1CC[C@H](B(O)O)C1=O
C 0.681 2.001 -3.568
O 0.596 1.853 -2.145
C -0.307 0.957 -1.736
O -1.034 0.344 -2.475
C -0.277 0.783 -0.241
C -1.628 0.490 0.405
C -1.272 -0.304 1.668
C -0.127 -1.217 1.218
B 0.864 -1.814 2.303
O 2.153 -2.106 2.005
O 0.380 -2.044 3.553
C 0.575 -0.437 0.132
O 1.643 -0.715 -0.366
H -0.271 2.342 -3.968
H 1.456 2.737 -3.737
H 0.942 1.051 -4.027
H 0.210 1.649 0.213
H -2.196 1.395 0.613
H -2.210 -0.129 -0.279
H -2.116 -0.860 2.066
H -0.925 0.369 2.454
H -0.551 -2.084 0.690
H 2.362 -1.841 1.098
H 1.051 -2.421 4.127

Bonds of each atom but hydrogen, with their lengths:
C1: O2 1.433, H14 1.087, H15 1.082, H16 1.087
O2: C1 1.433, C3 1.336
C3: O2 1.336, O4 1.204, C5 1.505
O4: C3 1.204
C5: C3 1.505, C6 1.526, C12 1.534, H17 1.092
C6: C5 1.526, C7 1.534, H18 1.089, H19 1.091
C7: C6 1.534, C8 1.532, H20 1.086, H21 1.091
C8: C7 1.532, B9 1.586, C12 1.510, H22 1.100
B9: C8 1.586, O10 1.355, O11 1.360
O10: B9 1.355, H23 0.968
O11: B9 1.360, H24 0.960
C12: C5 1.534, C8 1.510, O13 1.211
O13: C12 1.211

Double bonds: C3=O4, C12=O13

Angles: C1–O2–C3 114°, O2–C3–O4 124°, O2–C3–C5 112°, O4–C3–C5 124°, C3–C5–C6 115°, C3–C5–C12 110°, C6–C5–C12 104°, C5–C6–C7 104°, C6–C7–C8 104°, C7–C8–B9 119°, C7–C8–C12 105°, B9–C8–C12 113°, C8–B9–O10 122°, C8–B9–O11 118°, O10–B9–O11 120°, C5–C12–C8 109°, C5–C12–O13 125°, C8–C12–O13 126°